Electron affinities of radicals, calculated (isolated molecules, 298.15 K, ±0.03 eV)

| radical | anion | electron affinity (eV) |
| --- | --- | --- |
| CNC(=O)[C](C)N | CNC(=O)[C-](C)N | 0.835 |
| CNC(=O)C(C)[NH] | CNC(=O)C(C)[NH-] | 1.479 |
| CC(=O)O[C](O)C(=O)OCC(F)(F)F | CC(=O)O[C-](O)C(=O)OCC(F)(F)F | 1.909 |
| [CH2]C(=O)OC(O)C(=O)OCC(F)(F)F | [CH2-]C(=O)OC(O)C(=O)OCC(F)(F)F | 2.566 |
| C[N]C(=O)C(C)N | C[N-]C(=O)C(C)N | 2.784 |
| CC(C)(C)C[N]C(=O)c1cccc(C(N)=O)c1 | CC(C)(C)C[N-]C(=O)c1cccc(C(N)=O)c1 | 3.199 |
| CC(C)(C)CNC(=O)c1cccc(C([NH])=O)c1 | CC(C)(C)CNC(=O)c1cccc(C([NH-])=O)c1 | 3.324 |